Calculated conformers (isolated molecules, atoms numbered as in the SMILES, hydrogens last, ±0.1 kcal/mol)

CO[C@]1(C=O)CC[C@H]2CC[C@H](F)[C@H]2CN1

| conformer | shape | energy above the lowest (kcal/mol) |
| --- | --- | --- |
| 1 | C1-O2-C3-C4 -69°; O2-C3-C4-O5 134°; hydrogen bond N15-H···O5 2.14 Å | 0.00 |
| 2 | C1-O2-C3-C4 -164°; O2-C3-C4-O5 138°; hydrogen bond N15-H···O5 2.18 Å | 0.16 |
| 3 | C1-O2-C3-C4 174°; O2-C3-C4-O5 112° | 1.24 |
| 4 | C1-O2-C3-C4 -69°; O2-C3-C4-O5 140°; hydrogen bond N15-H···O5 2.16 Å | 1.41 |
| 5 | C1-O2-C3-C4 -74°; O2-C3-C4-O5 107° | 1.84 |

CO[C@]1(C=O)CC[C@H]2CC[C@H](F)[C@@H]2CN1

| conformer | shape | energy above the lowest (kcal/mol) |
| --- | --- | --- |
| 1 | C1-O2-C3-C4 -68°; O2-C3-C4-O5 141°; hydrogen bond N15-H···O5 2.17 Å | 0.00 |
| 2 | C1-O2-C3-C4 -72°; O2-C3-C4-O5 108° | 1.85 |
| 3 | C1-O2-C3-C4 -164°; O2-C3-C4-O5 137°; hydrogen bond N15-H···O5 2.15 Å | 1.95 |

CO[C@]1(C=O)CCN(C(=O)O[C@H]2CCSC2)C1

| conformer | shape | energy above the lowest (kcal/mol) |
| --- | --- | --- |
| 1 | C1-O2-C3-C4 -67°; O2-C3-C4-O5 145°; C7-N8-C9-O10 169°; N8-C9-O11-C12 177°; C9-O11-C12-C13 167° | 0.00 |
| 2 | C1-O2-C3-C4 68°; O2-C3-C4-O5 -140°; C7-N8-C9-O10 -3°; N8-C9-O11-C12 -177°; C9-O11-C12-C13 79° | 0.03 |
| 3 | C1-O2-C3-C4 68°; O2-C3-C4-O5 -139°; C7-N8-C9-O10 176°; N8-C9-O11-C12 -178°; C9-O11-C12-C13 81° | 0.96 |
| 4 | C1-O2-C3-C4 67°; O2-C3-C4-O5 -137°; C7-N8-C9-O10 2°; N8-C9-O11-C12 180°; C9-O11-C12-C13 80° | 1.18 |
| 5 | C1-O2-C3-C4 68°; O2-C3-C4-O5 -137°; C7-N8-C9-O10 3°; N8-C9-O11-C12 179°; C9-O11-C12-C13 166° | 1.24 |

CO[C@]1(C=O)CCN(C(=O)O[C@@H]2CCSC2)C1

| conformer | shape | energy above the lowest (kcal/mol) |
| --- | --- | --- |
| 1 | C1-O2-C3-C4 68°; O2-C3-C4-O5 -143°; C7-N8-C9-O10 171°; N8-C9-O11-C12 176°; C9-O11-C12-C13 -78° | 0.00 |
| 2 | C1-O2-C3-C4 -70°; O2-C3-C4-O5 163°; C7-N8-C9-O10 3°; N8-C9-O11-C12 179°; C9-O11-C12-C13 -79° | 0.07 |
| 3 | C1-O2-C3-C4 67°; O2-C3-C4-O5 -137°; C7-N8-C9-O10 1°; N8-C9-O11-C12 176°; C9-O11-C12-C13 -81° | 0.47 |
| 4 | C1-O2-C3-C4 -70°; O2-C3-C4-O5 -2°; C7-N8-C9-O10 -168°; N8-C9-O11-C12 -177°; C9-O11-C12-C13 -169° | 0.58 |
| 5 | C1-O2-C3-C4 68°; O2-C3-C4-O5 -139°; C7-N8-C9-O10 174°; N8-C9-O11-C12 -179°; C9-O11-C12-C13 -164° | 1.15 |

CO[C@]1(C=O)OC[C@H](C(N)=O)CC[C@@H]1C(=O)O

| conformer | shape | energy above the lowest (kcal/mol) |
| --- | --- | --- |
| 1 | C1-O2-C3-C4 174°; O2-C3-C4-O5 162°; C7-C8-C9-N10 -4°; C8-C9-N10-H25 -21°; C13-C14-C15-O16 -13°; hydrogen bond N10-H···O6 2.04 Å | 0.00 |
| 2 | C1-O2-C3-C4 73°; O2-C3-C4-O5 -103°; C7-C8-C9-N10 -76°; C8-C9-N10-H25 175°; C13-C14-C15-O16 -74°; hydrogen bond N10-H···O16 2.05 Å | 3.42 |
| 3 | C1-O2-C3-C4 166°; O2-C3-C4-O5 161°; C7-C8-C9-N10 -135°; C8-C9-N10-H25 -4°; C13-C14-C15-O16 160° | 4.32 |
| 4 | C1-O2-C3-C4 53°; O2-C3-C4-O5 92°; C7-C8-C9-N10 -116°; C8-C9-N10-H25 175°; C13-C14-C15-O16 -12°; hydrogen bond O17-H···O5 1.79 Å | 4.35 |
| 5 | C1-O2-C3-C4 53°; O2-C3-C4-O5 22°; C7-C8-C9-N10 138°; C8-C9-N10-H25 4°; C13-C14-C15-O16 -28° | 4.55 |

CO[C@]1(C=O)OC[C@@H](C(N)=O)CC[C@H]1C(=O)O

| conformer | shape | energy above the lowest (kcal/mol) |
| --- | --- | --- |
| 1 | C1-O2-C3-C4 55°; O2-C3-C4-O5 59°; C7-C8-C9-N10 50°; C8-C9-N10-H25 176°; C13-C14-C15-O16 119°; hydrogen bond N10-H···O6 2.17 Å | 0.00 |
| 2 | C1-O2-C3-C4 165°; O2-C3-C4-O5 -149°; C7-C8-C9-N10 38°; C8-C9-N10-H25 174°; C13-C14-C15-O16 64°; hydrogen bond N10-H···O5 2.14 Å; hydrogen bond N10-H···O6 2.11 Å | 2.04 |
| 3 | C1-O2-C3-C4 67°; O2-C3-C4-O5 -167°; C7-C8-C9-N10 -155°; C8-C9-N10-H25 -8°; C13-C14-C15-O16 87° | 4.08 |
| 4 | C1-O2-C3-C4 170°; O2-C3-C4-O5 91°; C7-C8-C9-N10 -95°; C8-C9-N10-H25 -7°; C13-C14-C15-O16 -113°; hydrogen bond O17-H···O5 1.72 Å | 5.15 |
| 5 | C1-O2-C3-C4 170°; O2-C3-C4-O5 -143°; C7-C8-C9-N10 52°; C8-C9-N10-H25 8°; C13-C14-C15-O16 -116° | 6.07 |